# Conformers, calculated (gas phase, atoms numbered as in the SMILES, hydrogens last, ±0.004 eV)

## N#Cc1ccc([P@H]CBr)cc1

conformer	shape	ΔE (eV)
1	C5-C6-P7-C8 -85°; C6-P7-C8-Br9 -52°	0.000
2	C5-C6-P7-C8 -98°; C6-P7-C8-Br9 -169°	0.050

## CO[C@H]1C[C@H](NN)[C@H](S)[C@](Cl)(CSc2cnnnc2)C1

conformer	shape	ΔE (eV)
1	C1-O2-C3-C4 71°; C4-C5-N6-N7 -178°; C5-N6-N7-H29 94°; C5-C8-S9-H32 145°; C8-C10-C12-S13 47°; O2 on C3 axial; N6 on C5 equatorial; S9 on C8 axial; Cl11 on C10 axial; C12 on C10 equatorial	0.000
2	C1-O2-C3-C4 172°; C4-C5-N6-N7 -173°; C5-N6-N7-H29 -174°; C5-C8-S9-H32 87°; C8-C10-C12-S13 169°; O2 on C3 axial; N6 on C5 equatorial; S9 on C8 axial; Cl11 on C10 axial; C12 on C10 equatorial	0.090
3	C1-O2-C3-C4 68°; C4-C5-N6-N7 61°; C5-N6-N7-H29 -97°; C5-C8-S9-H32 142°; C8-C10-C12-S13 179°; O2 on C3 axial; N6 on C5 equatorial; S9 on C8 axial; Cl11 on C10 axial; C12 on C10 equatorial	0.129
4	C1-O2-C3-C4 78°; C4-C5-N6-N7 -42°; C5-N6-N7-H29 86°; C5-C8-S9-H32 24°; C8-C10-C12-S13 179°; O2 on C3 axial; N6 on C5 equatorial; S9 on C8 axial; Cl11 on C10 axial; C12 on C10 equatorial	0.132
5	C1-O2-C3-C4 172°; C4-C5-N6-N7 -173°; C5-N6-N7-H29 -170°; C5-C8-S9-H32 79°; C8-C10-C12-S13 -84°; O2 on C3 axial; N6 on C5 equatorial; S9 on C8 axial; Cl11 on C10 axial; C12 on C10 equatorial	0.164

## CO[C@H]1C[C@@H](NN)[C@H](S)[C@](Cl)(CSc2cnnnc2)C1

conformer	shape	ΔE (eV)
1	C1-O2-C3-C4 164°; C4-C5-N6-N7 57°; C5-N6-N7-H29 149°; C5-C8-S9-H32 28°; C8-C10-C12-S13 -173°; O2 on C3 equatorial; N6 on C5 equatorial; S9 on C8 equatorial; Cl11 on C10 equatorial; C12 on C10 axial	0.000
2	C1-O2-C3-C4 75°; C4-C5-N6-N7 61°; C5-N6-N7-H29 -34°; C5-C8-S9-H32 19°; C8-C10-C12-S13 -177°; O2 on C3 equatorial; N6 on C5 equatorial; S9 on C8 equatorial; Cl11 on C10 equatorial; C12 on C10 axial	0.008
3	C1-O2-C3-C4 75°; C4-C5-N6-N7 -151°; C5-N6-N7-H29 146°; C5-C8-S9-H32 -35°; C8-C10-C12-S13 -177°; O2 on C3 equatorial; N6 on C5 equatorial; S9 on C8 equatorial; Cl11 on C10 equatorial; C12 on C10 axial	0.052
4	C1-O2-C3-C4 82°; C4-C5-N6-N7 -72°; C5-N6-N7-H29 85°; C5-C8-S9-H32 -47°; C8-C10-C12-S13 -57°; O2 on C3 equatorial; N6 on C5 equatorial; S9 on C8 equatorial; Cl11 on C10 equatorial; C12 on C10 axial	0.104
5	C1-O2-C3-C4 74°; C4-C5-N6-N7 -73°; C5-N6-N7-H29 -34°; C5-C8-S9-H32 -40°; C8-C10-C12-S13 -67°; O2 on C3 equatorial; N6 on C5 equatorial; S9 on C8 equatorial; Cl11 on C10 equatorial; C12 on C10 axial	0.173

## CO[C@H]1C[C@@H](NN)[C@@H](S)[C@](Cl)(CSc2cnnnc2)C1

conformer	shape	ΔE (eV)
1	C1-O2-C3-C4 76°; C4-C5-N6-N7 177°; C5-N6-N7-H29 -92°; C5-C8-S9-H32 -168°; C8-C10-C12-S13 -180°; O2 on C3 equatorial; N6 on C5 equatorial; S9 on C8 axial; Cl11 on C10 equatorial; C12 on C10 axial	0.000
2	C1-O2-C3-C4 165°; C4-C5-N6-N7 177°; C5-N6-N7-H29 -92°; C5-C8-S9-H32 -164°; C8-C10-C12-S13 58°; O2 on C3 equatorial; N6 on C5 equatorial; S9 on C8 axial; Cl11 on C10 equatorial; C12 on C10 axial	0.050
3	C1-O2-C3-C4 166°; C4-C5-N6-N7 177°; C5-N6-N7-H29 -92°; C5-C8-S9-H32 -167°; C8-C10-C12-S13 -178°; O2 on C3 equatorial; N6 on C5 equatorial; S9 on C8 axial; Cl11 on C10 equatorial; C12 on C10 axial	0.051
4	C1-O2-C3-C4 -54°; C4-C5-N6-N7 -178°; C5-N6-N7-H29 -100°; C5-C8-S9-H32 61°; C8-C10-C12-S13 62°; O2 on C3 equatorial; N6 on C5 equatorial; S9 on C8 axial; Cl11 on C10 equatorial; C12 on C10 axial	0.135
5	C1-O2-C3-C4 167°; C4-C5-N6-N7 -70°; C5-N6-N7-H29 -91°; C5-C8-S9-H32 -22°; C8-C10-C12-S13 54°; O2 on C3 equatorial; N6 on C5 equatorial; S9 on C8 axial; Cl11 on C10 equatorial; C12 on C10 axial	0.187

## CO[C@H](O)CC1CCC1

conformer	shape	ΔE (eV)
1	C1-O2-C3-O4 -66°; O2-C3-O4-H14 -67°; O2-C3-C5-C6 -63°; C3-C5-C6-C7 -66°	0.000
2	C1-O2-C3-O4 -65°; O2-C3-O4-H14 -65°; O2-C3-C5-C6 -174°; C3-C5-C6-C7 173°	0.011
3	C1-O2-C3-O4 -66°; O2-C3-O4-H14 -65°; O2-C3-C5-C6 62°; C3-C5-C6-C7 -73°	0.042
4	C1-O2-C3-O4 -67°; O2-C3-O4-H14 -66°; O2-C3-C5-C6 -65°; C3-C5-C6-C7 -75°	0.043
5	C1-O2-C3-O4 65°; O2-C3-O4-H14 59°; O2-C3-C5-C6 -57°; C3-C5-C6-C7 -67°	0.061

## O=C(COc1ccccc1)SC[C@H]1CO1

conformer	shape	ΔE (eV)
1	O1-C2-C3-O4 158°; C2-C3-O4-C5 -76°; C3-O4-C5-C6 4°; O1-C2-S11-C12 -3°; C2-S11-C12-C13 -88°	0.000
2	O1-C2-C3-O4 157°; C2-C3-O4-C5 -75°; C3-O4-C5-C6 -178°; O1-C2-S11-C12 -3°; C2-S11-C12-C13 -89°	0.001
3	O1-C2-C3-O4 -160°; C2-C3-O4-C5 76°; C3-O4-C5-C6 178°; O1-C2-S11-C12 1°; C2-S11-C12-C13 79°	0.013
4	O1-C2-C3-O4 -18°; C2-C3-O4-C5 -71°; C3-O4-C5-C6 179°; O1-C2-S11-C12 -5°; C2-S11-C12-C13 -86°	0.075
5	O1-C2-C3-O4 -14°; C2-C3-O4-C5 -72°; C3-O4-C5-C6 -1°; O1-C2-S11-C12 -4°; C2-S11-C12-C13 -77°	0.091